## Bond strengths, calculated (isolated molecules, 298.15 K, machine-learned potential, ±2 kJ/mol)

### CC(=O)OCOC(=O)CS(C)=O

bond: radicals formed; bond dissociation enthalpy (kJ/mol)
C-C: methyl radical ([CH3]) + CS(=O)CC(=O)OCO[C]=O; 408
C-O: acetyl radical (C[C]=O) + CS(=O)CC(=O)OC[O]; 414
C-O: CC([O])=O + [CH2]OC(=O)CS(C)=O; 385
C-O: [CH2]OC(C)=O + CS(=O)CC([O])=O; 392
C-O: CC(=O)OC[O] + CS(=O)C[C]=O; 411
C-C: CC(=O)OCO[C]=O + [CH2]S(C)=O; 390
C-S: [CH2]C(=O)OCOC(C)=O + C[S]=O; 209
C-S: CC(=O)OCOC(=O)C[S]=O + methyl radical ([CH3]); 236
C-H: [CH2]C(=O)OCOC(=O)CS(C)=O + hydrogen atom ([H]); 417
C-H: CC(=O)O[CH]OC(=O)CS(C)=O + hydrogen atom ([H]); 431
C-H: CC(=O)OCOC(=O)[CH]S(C)=O + hydrogen atom ([H]); 405
C-H: [CH2]S(=O)CC(=O)OCOC(C)=O + hydrogen atom ([H]); 425

### CC(C)(C)CC(=O)OCB(O)O

C-C: methyl radical ([CH3]) + C[C](C)CC(=O)OCB(O)O; 360
C-C: tert-butyl radical (C[C](C)C) + [CH2]C(=O)OCB(O)O; 344
C-C: [CH2]C(C)(C)C + O=[C]OCB(O)O; 393
C-O: CC(C)(C)C[C]=O + [O]CB(O)O; 401
C-O: CC(C)(C)CC([O])=O + [CH2]B(O)O; 346
C-B: [CH2]OC(=O)CC(C)(C)C + O[B]O; 425
B-O: CC(C)(C)CC(=O)OC[B]O + hydroxyl radical ([OH]); 629
C-H: [CH2]C(C)(C)CC(=O)OCB(O)O + hydrogen atom ([H]); 421
C-H: CC(C)(C)[CH]C(=O)OCB(O)O + hydrogen atom ([H]); 392
C-H: CC(C)(C)CC(=O)O[CH]B(O)O + hydrogen atom ([H]); 380
O-H: CC(C)(C)CC(=O)OCB([O])O + hydrogen atom ([H]); 483